Conformers, computed (gas phase, atoms numbered as in the SMILES, hydrogens last, ±0.4 kJ/mol):

**CN(Cc1ccccc1)C(=O)Cc1ccncc1**

| conformer | shape | relative energy (kJ/mol) |
| --- | --- | --- |
| 1 | C1-N2-C3-C4 -74°; N2-C3-C4-C5 -82°; C1-N2-C10-O11 169°; N2-C10-C12-C13 72°; C10-C12-C13-C14 -145° | 0.00 |
| 2 | C1-N2-C3-C4 -66°; N2-C3-C4-C5 -33°; C1-N2-C10-O11 0°; N2-C10-C12-C13 -81°; C10-C12-C13-C14 121° | 0.60 |
| 3 | C1-N2-C3-C4 -70°; N2-C3-C4-C5 -73°; C1-N2-C10-O11 168°; N2-C10-C12-C13 76°; C10-C12-C13-C14 -138° | 0.64 |
| 4 | C1-N2-C3-C4 67°; N2-C3-C4-C5 -122°; C1-N2-C10-O11 -170°; N2-C10-C12-C13 -84°; C10-C12-C13-C14 127° | 1.59 |
| 5 | C1-N2-C3-C4 -72°; N2-C3-C4-C5 -71°; C1-N2-C10-O11 172°; N2-C10-C12-C13 -72°; C10-C12-C13-C14 -39° | 2.94 |

**CN(Cc1ccco1)C(=O)CCC#N**

| conformer | shape | relative energy (kJ/mol) |
| --- | --- | --- |
| 1 | C1-N2-C3-C4 -76°; N2-C3-C4-C5 -93°; C1-N2-C9-O10 168°; N2-C9-C11-C12 -177°; C9-C11-C12-C13 -179° | 0.00 |
| 2 | C1-N2-C3-C4 71°; N2-C3-C4-C5 -111°; C1-N2-C9-O10 6°; N2-C9-C11-C12 -178°; C9-C11-C12-C13 -179° | 0.17 |
| 3 | C1-N2-C3-C4 -86°; N2-C3-C4-C5 -16°; C1-N2-C9-O10 -6°; N2-C9-C11-C12 -155°; C9-C11-C12-C13 69° | 2.00 |
| 4 | C1-N2-C3-C4 -85°; N2-C3-C4-C5 -117°; C1-N2-C9-O10 -5°; N2-C9-C11-C12 179°; C9-C11-C12-C13 180° | 2.48 |
| 5 | C1-N2-C3-C4 -76°; N2-C3-C4-C5 -92°; C1-N2-C9-O10 165°; N2-C9-C11-C12 -168°; C9-C11-C12-C13 73° | 4.61 |

**CN(Cc1ccco1)C(=O)CCCO**

| conformer | shape | relative energy (kJ/mol) |
| --- | --- | --- |
| 1 | C1-N2-C3-C4 -84°; N2-C3-C4-C5 -22°; C1-N2-C9-O10 -6°; N2-C9-C11-C12 -162°; C9-C11-C12-C13 77°; hydrogen bond O14-H···O10 2.06 Å | 0.00 |
| 2 | C1-N2-C3-C4 -82°; N2-C3-C4-C5 -90°; C1-N2-C9-O10 168°; N2-C9-C11-C12 88°; C9-C11-C12-C13 46°; hydrogen bond O14-H···O10 2.03 Å | 0.99 |
| 3 | C1-N2-C3-C4 -66°; N2-C3-C4-C5 -30°; C1-N2-C9-O10 -1°; N2-C9-C11-C12 -87°; C9-C11-C12-C13 -60°; hydrogen bond O14-H···O10 2.01 Å | 3.84 |
| 4 | C1-N2-C3-C4 -83°; N2-C3-C4-C5 -95°; C1-N2-C9-O10 171°; N2-C9-C11-C12 -177°; C9-C11-C12-C13 82°; hydrogen bond O14-H···O10 1.95 Å | 4.62 |
| 5 | C1-N2-C3-C4 -70°; N2-C3-C4-C5 113°; C1-N2-C9-O10 -4°; N2-C9-C11-C12 178°; C9-C11-C12-C13 -82°; hydrogen bond O14-H···O10 1.95 Å | 5.42 |